Distorted molecules: calculated positions (Å), displacements from the relaxed shape (Å), forces (kJ/mol/Å, ±0.9) and work on the way back, half of force times distance (kJ/mol); atoms in the order of the SMILES, hydrogens last

# CC[C@H]1O[C@@H]1C(=O)OC

19
positions, displacements, forces, work
C 0.349 -0.298 3.368 0.004 -0.001 -0.006 -16.9 8.3 85.9 0.3
C -0.574 -0.042 2.167 -0.042 0.021 0.016 211.4 -24.9 -61.0 5.2
C 0.309 -0.025 0.901 0.025 0.013 0.007 -310.9 -183.4 13.9 5.0
O 0.692 -1.285 0.412 -0.024 0.016 0.016 52.9 -45.1 3.8 1.0
C -0.238 -0.590 -0.396 -0.009 -0.022 -0.022 40.9 42.7 163.9 2.5
C 0.301 -0.006 -1.630 0.003 -0.011 0.020 -38.7 26.8 -87.8 1.1
O 1.412 0.396 -1.818 -0.017 0.028 0.010 56.5 -1.6 17.1 0.4
O -0.679 0.083 -2.539 0.000 -0.002 0.026 -19.8 18.1 -85.0 1.1
C -0.291 0.657 -3.822 -0.020 -0.013 -0.014 234.0 37.2 117.4 3.4
H -0.250 -0.312 4.313 0.002 0.013 0.029 53.3 -2.7 -68.3 1.0
H 0.894 -1.256 3.291 0.018 -0.013 0.007 -38.8 39.2 -9.2 0.6
H 1.111 0.495 3.473 0.027 -0.002 -0.007 -36.2 -25.8 -7.8 0.4
H -1.269 -0.860 2.082 0.012 -0.009 0.019 -50.7 -4.3 -9.6 0.4
H -1.043 0.924 2.255 0.022 0.037 0.015 -44.5 17.5 8.5 0.1
H 1.032 0.702 0.836 -0.018 -0.026 0.019 157.5 153.9 -22.2 3.6
H -1.229 -1.013 -0.393 -0.002 -0.027 0.024 -11.3 9.3 -19.6 0.3
H 0.147 1.692 -3.663 0.047 0.014 -0.018 -62.8 -117.5 -16.3 2.2
H -1.170 0.687 -4.404 -0.011 0.005 0.025 -79.5 -4.7 -56.9 0.3
H 0.528 0.028 -4.270 0.016 -0.043 -0.005 -96.2 56.9 33.3 2.1

Sum of the work: 31.0 kJ/mol. Energy above the relaxed shape: 30.9 kJ/mol

# COC[C@H](O)/C=C/C(=O)c1ccco1

26
positions, displacements, forces, work
C -4.991 -0.318 -0.196 -0.002 -0.002 -0.053 -63.3 -200.3 336.5 8.7
O -3.953 0.590 -0.251 -0.069 0.055 0.109 81.9 27.4 -193.3 12.6
C -2.772 0.214 0.420 -0.008 0.068 0.015 -82.5 -366.8 -48.2 12.5
C -1.619 0.999 -0.156 0.001 -0.056 -0.155 75.2 240.7 665.5 58.3
O -1.389 0.935 -1.466 -0.007 -0.009 -0.077 -159.0 32.4 -179.6 -7.3
C -0.394 0.586 0.717 -0.008 -0.126 -0.041 -366.0 255.9 307.3 21.0
C 0.740 0.364 0.205 -0.021 0.034 0.010 622.0 -210.8 -331.0 11.8
C 2.036 -0.023 1.066 0.103 -0.029 0.020 -1061.0 368.7 566.7 54.3
O 1.851 0.079 2.319 -0.038 0.061 0.056 118.1 -64.7 -204.9 10.0
C 3.112 -0.270 0.444 -0.057 0.061 0.115 1008.0 -227.4 -620.6 71.3
C 3.488 -0.386 -0.966 0.005 0.005 0.034 -5.4 11.5 60.2 -1.0
C 4.953 -0.836 -1.117 0.099 -0.070 -0.046 -841.8 213.3 507.0 60.8
C 5.155 -0.911 0.188 -0.108 -0.006 -0.029 640.4 -81.3 424.8 40.5
O 4.336 -0.540 1.207 0.078 0.106 0.128 -195.2 -62.0 -363.1 34.1
H -5.820 -0.062 -0.862 -0.017 -0.107 -0.097 32.1 33.4 32.8 3.7
H -4.729 -1.451 -0.397 0.020 -0.105 0.022 -0.5 210.7 24.1 10.8
H -5.289 -0.251 0.987 0.009 0.044 0.082 -20.7 -65.3 -261.5 12.3
H -3.018 0.306 1.499 -0.045 0.060 0.023 96.4 28.7 -31.2 1.7
H -2.536 -1.017 0.271 -0.038 -0.121 0.080 -66.2 290.3 10.0 15.9
H -1.819 2.144 0.392 0.090 0.059 0.144 39.2 -221.9 -206.5 19.7
H -2.279 1.150 -1.846 -0.035 0.155 -0.036 116.1 -38.0 -0.7 5.0
H -0.393 0.841 1.911 0.045 0.061 0.071 -41.0 -112.2 -287.4 14.5
H 0.949 0.340 -0.933 0.106 0.075 -0.054 -82.6 0.5 185.4 9.4
H 2.803 -0.136 -1.805 -0.018 0.053 0.017 53.9 -34.2 84.2 0.7
H 5.543 -0.918 -1.879 0.090 -0.008 0.073 297.8 -65.4 -402.3 1.0
H 6.203 -1.170 0.635 -0.002 0.002 -0.027 -195.9 36.6 -74.5 -1.2

Sum of the work: 480.7 kJ/mol. Energy above the relaxed shape: 486.8 kJ/mol

# CC(=O)O[C@@H]1C=C[C@H](F)C=C1

20
positions, displacements, forces, work
C -2.247 -2.159 1.487 0.067 0.067 -0.014 -212.7 -426.8 -43.2 21.1
C -1.975 -1.184 0.406 -0.045 0.068 -0.023 -60.1 37.7 -403.6 -7.3
O -2.532 -1.082 -0.753 -0.056 0.048 -0.116 204.0 -52.0 469.4 34.2
O -0.956 -0.402 0.806 -0.092 0.117 -0.003 24.9 -106.9 -10.7 7.4
C -0.433 0.512 -0.150 -0.039 0.060 0.008 325.0 79.9 207.1 3.1
C 0.498 -0.090 -1.265 0.061 0.135 -0.065 -2018.3 -813.1 473.6 131.8
C 1.576 0.218 -1.429 -0.075 0.018 0.110 1849.7 551.7 -492.8 91.5
C 2.328 1.456 -0.963 0.038 0.057 -0.041 -269.2 -76.8 -70.9 5.9
F 3.507 1.067 -0.470 -0.091 -0.001 0.078 215.3 -24.1 -9.8 10.2
C 1.572 1.886 0.172 0.005 -0.021 -0.107 -380.5 511.0 702.7 43.9
C 0.249 1.647 0.721 -0.106 0.168 0.098 660.8 -476.8 -1124.7 130.2
H -2.413 -1.693 2.457 0.012 0.018 0.005 -2.0 -4.0 -20.1 0.1
H -1.562 -3.100 1.639 -0.041 -0.136 0.024 -21.1 235.6 -49.8 16.2
H -3.164 -2.830 1.140 0.074 -0.110 -0.083 119.4 188.9 88.0 9.6
H -1.248 0.851 -0.579 0.031 -0.040 0.045 -367.8 199.7 -245.4 15.2
H -0.038 -1.143 -1.684 -0.025 -0.065 0.006 155.0 297.5 84.0 11.4
H 2.197 -0.283 -2.136 -0.029 0.023 0.167 37.7 -64.8 -48.6 5.3
H 2.406 2.238 -1.771 0.009 0.043 -0.106 22.8 -85.7 74.0 5.7
H 2.046 2.749 0.893 -0.032 0.088 0.031 -40.1 -204.4 -197.6 11.4
H -0.092 1.915 1.556 0.054 0.039 0.060 -242.6 232.9 618.3 -16.5

Sum of the work: 530.3 kJ/mol. Energy above the relaxed shape: 515.9 kJ/mol